Enthalpies of homolysis of CC(=O)C1CCCCC1C(C)(C)C (computed, gas phase, 298.15 K, some bonds left out, ±0.02 eV)

bond: radicals formed, enthalpy of homolysis (eV)
C-C: methyl radical ([CH3]) + CC(C)(C)C1CCCCC1[C]=O, 3.598
C-C: acetyl radical (C[C]=O) + CC(C)(C)C1[CH]CCCC1, 3.435
C-C: CC(=O)C1[CH]CCCC1 + tert-butyl radical (C[C](C)C), 3.499
C-C: C[C](C)C1CCCCC1C(C)=O + methyl radical ([CH3]), 3.562
C-H: [CH2]C(=O)C1CCCCC1C(C)(C)C + hydrogen atom ([H]), 4.170
C-H: CC(=O)C1[CH]CCCC1C(C)(C)C + hydrogen atom ([H]), 4.270
C-H: CC(=O)C1C[CH]CCC1C(C)(C)C + hydrogen atom ([H]), 4.305
C-H: CC(=O)C1CC[CH]CC1C(C)(C)C + hydrogen atom ([H]), 4.291
C-H: CC(=O)C1CCC[CH]C1C(C)(C)C + hydrogen atom ([H]), 4.225
C-H: CC(=O)C1CCCC[C]1C(C)(C)C + hydrogen atom ([H]), 4.113
C-H: [CH2]C(C)(C)C1CCCCC1C(C)=O + hydrogen atom ([H]), 4.339